## Reaction enthalpies from bond strengths (calculated, isolated molecules, 298.15 K, bond dissociation enthalpies in kJ/mol, machine-learned potential, ±2 kJ/mol)

CC(=O)OCc1cccs1 + ammonia, N -> 2-aminothiophene, Nc1cccs1 + methyl acetate, COC(C)=O
Broken: C-C in CC(=O)OCc1cccs1 446.8, N-H in ammonia, N 448.6
Formed: C-N in 2-aminothiophene, Nc1cccs1 438.2, C-H in methyl acetate, COC(C)=O 415.7
ΔH = 895.4 - 853.9 = 41.5 kJ/mol